## Computed geometry (isolated molecules, Å, at the energy minimum)

### COC[C@H]1CCCC[C@](C(N)=O)([C@H](C)c2nnn[nH]2)[C@H](C#N)N1, C14H23N7O2

Rotational constants (GHz): 0.325, 0.239, 0.211

46
C14H23N7O2
C 0.546 2.538 -1.042
C -0.451 -1.158 -0.545
H -2.076 -0.995 -1.898
H -0.380 -2.584 1.073
C -0.884 0.735 -2.298
H -1.606 2.446 -1.189
C -2.044 -3.144 -0.147
N -2.529 -0.195 3.250
C -1.936 -1.299 1.513
H -2.100 0.213 -0.608
H 1.782 2.269 2.187
H 4.456 2.560 1.374
H 3.816 1.150 2.259
N 1.304 -2.823 -1.083
N -3.586 -0.263 2.519
C 1.479 -0.880 1.066
H 1.702 -2.708 -0.168
H -0.775 2.822 -2.681
H -2.494 -3.770 0.622
N -0.076 0.950 0.732
C 0.504 2.260 0.458
H -0.188 2.977 0.910
C 1.858 2.488 1.115
H 1.398 2.029 -1.499
N 2.165 -1.465 1.792
O -0.137 -2.218 -2.693
C 0.580 -0.192 0.121
H -1.459 -3.780 -0.807
N -1.484 -0.836 2.659
H 2.165 3.537 1.006
H 4.688 0.918 0.730
H -3.902 -1.138 0.698
C -1.159 -2.077 0.501
H 1.772 -3.413 -1.746
H 0.067 0.385 -2.706
N -3.231 -0.958 1.423
C 0.257 -2.096 -1.547
H -2.842 -2.705 -0.746
H 1.227 0.171 -0.675
H -1.560 0.762 -3.153
C -1.462 -0.305 -1.322
H 0.748 3.604 -1.159
H -0.232 0.799 1.718
C -0.737 2.181 -1.798
C 4.005 1.569 1.267
O 2.811 1.636 0.517

### COC[C@H]1CCCC[C@](C(N)=O)([C@@H](C)c2nnn[nH]2)[C@@H](C#N)N1, C14H23N7O2

Rotational constants (GHz): 0.520, 0.158, 0.151

46
C14H23N7O2
H -0.362 3.541 -1.319
H 2.103 0.516 -0.098
H 1.734 -2.511 -1.619
H 2.098 3.871 -0.930
H 2.970 2.716 0.099
H -1.787 1.809 -0.067
O 0.623 -3.325 0.408
C -1.459 0.223 -1.526
N -3.952 -3.804 1.336
O 2.742 2.144 -1.867
C -1.605 -0.802 -0.397
C 0.389 0.116 0.942
H -0.987 -4.425 0.853
C -0.166 2.466 -1.342
N 2.120 -0.403 2.855
N -1.873 -4.021 1.117
H -2.448 -0.484 0.221
H -0.883 -0.073 3.256
H -0.587 0.019 -2.146
C -0.438 -1.146 0.566
H 1.133 -0.875 -1.472
H 3.871 3.744 -2.547
H -0.322 0.847 1.326
C -2.089 -2.781 1.575
H 4.735 2.588 -1.508
H -0.228 -2.259 2.396
C -1.650 -0.709 2.819
N 1.117 0.725 -0.170
H -1.922 -1.748 -0.842
C 0.482 -2.207 -0.073
H -2.161 -1.217 3.632
H -2.321 0.049 -2.171
C 0.928 2.172 -0.326
N -3.047 -4.648 0.969
H -2.246 2.215 -1.690
C 1.330 -0.181 2.039
C 3.975 2.686 -2.288
H 0.648 2.620 0.637
H 4.288 2.132 -3.168
N 1.086 -1.851 -1.224
N -3.390 -2.629 1.723
H 0.214 2.230 -2.338
C -1.473 1.709 -1.112
C -1.042 -1.752 1.877
C 2.248 2.805 -0.724
H -2.393 -0.090 2.319

### CO[C@H](C#N)CCC#N, C6H8N2O

Rotational constants (GHz): 2.484, 1.027, 0.887

17
C6H8N2O
N 1.354 2.558 -1.540
H 1.094 1.053 1.616
C -0.855 -0.355 -2.149
H 0.920 -1.220 2.608
C 0.991 0.185 0.967
C -1.025 -0.638 2.138
H -0.881 -1.284 -2.707
H -0.525 0.454 -2.804
C 0.837 1.695 -0.970
N -2.101 -0.331 2.430
H -0.814 0.930 0.055
O 0.060 -0.549 -1.081
C 0.337 -0.973 1.723
C 0.178 0.579 -0.255
H 1.986 -0.119 0.646
H 0.293 -1.855 1.088
H -1.852 -0.129 -1.764